# Conformers of C=C[C@@H](N/C=C/c1ccc(F)cc1)OC(C)=O, calculated (isolated molecules, atoms numbered as in the SMILES, hydrogens last, ±0.4 kJ/mol)

conformer: shape | energy above the lowest (kJ/mol)
1: C1-C2-C3-N4 -126°; C2-C3-N4-C5 62°; C3-N4-C5-C6 146°; C5-C6-C7-C8 164°; C2-C3-O14-C15 169° | 0.0
2: C1-C2-C3-N4 21°; C2-C3-N4-C5 67°; C3-N4-C5-C6 146°; C5-C6-C7-C8 166°; C2-C3-O14-C15 169° | 1.2
3: C1-C2-C3-N4 130°; C2-C3-N4-C5 -173°; C3-N4-C5-C6 11°; C5-C6-C7-C8 160°; C2-C3-O14-C15 108° | 6.0
4: C1-C2-C3-N4 16°; C2-C3-N4-C5 -168°; C3-N4-C5-C6 -148°; C5-C6-C7-C8 18°; C2-C3-O14-C15 85° | 7.0
5: C1-C2-C3-N4 -145°; C2-C3-N4-C5 65°; C3-N4-C5-C6 -9°; C5-C6-C7-C8 -17°; C2-C3-O14-C15 166° | 7.4